Vibrations, computed (isolated molecules, harmonic)

**C=C/C=C(\OC)C(=O)N(C)C, C8H13NO2**

Harmonic vibrations (cm^-1): 35, 48, 73, 98, 111, 130, 145, 163, 173, 226, 252, 283, 328, 363, 387, 422, 497, 596, 685, 696, 772, 788, 900, 920, 930, 982, 1032, 1048, 1089, 1121, 1134, 1174, 1182, 1201, 1214, 1244, 1303, 1313, 1346, 1438, 1450, 1455, 1481, 1484, 1492, 1500, 1503, 1515, 1517, 1550, 1646, 1694, 1711, 3025, 3028, 3029, 3080, 3094, 3100, 3149, 3156, 3169, 3182, 3184, 3194, 3245
Zero-point energy: 529.2 kJ/mol
Entropy at 298.15 K (vibrations below 60 cm^-1 counted as 60): 480.2 J/(mol K)
Rotational constants (GHz): 1.825, 0.662, 0.589

**C=C/C=C(/OC)C(=O)NC(C)=O, C8H11NO3**

Harmonic vibrations (cm^-1): 23, 56, 97, 112, 118, 127, 180, 198, 208, 274, 302, 304, 369, 395, 447, 470, 514, 578, 588, 668, 670, 736, 790, 849, 890, 922, 928, 1003, 1038, 1041, 1064, 1067, 1161, 1183, 1193, 1242, 1260, 1306, 1315, 1375, 1418, 1456, 1460, 1481, 1482, 1505, 1517, 1518, 1636, 1682, 1762, 1780, 3029, 3070, 3101, 3144, 3147, 3165, 3179, 3180, 3232, 3251, 3600
Zero-point energy: 483.6 kJ/mol
Entropy at 298.15 K (vibrations below 60 cm^-1 counted as 60): 472.8 J/(mol K)
Rotational constants (GHz): 1.478, 0.543, 0.399